Proton affinities, calculated (gas phase, 298.15 K, ±1.9 kJ/mol)

CN(C)N1CCN=N1

ion formed         atom  proton affinity (kJ/mol)
C[NH+](C)N1CCN=N1  N     908.2

COC(=O)N1CCN=N1

ion formed           atom  proton affinity (kJ/mol)
COC(=[OH+])N1CCN=N1  O     864.7
C[OH+]C(=O)N1CCN=N1  O     766.3

CP(C)C1CN=NN1

ion formed         atom  proton affinity (kJ/mol)
C[PH+](C)C1CN=NN1  P     923.4

CP(C)N1CCN=N1

ion formed         atom  proton affinity (kJ/mol)
C[PH+](C)N1CCN=N1  P     935.6